## Electron affinities of radicals (computed, gas phase, 298.15 K, from a machine-learned potential, ±0.03 eV)

radical: anion; electron affinity (eV)
- [CH2]C(=O)OCC=Cc1cccc(C(C)(C)C)c1: [CH2-]C(=O)OCC=Cc1cccc(C(C)(C)C)c1; 2.010
- [CH2]C(=O)OCC=Cc1cccc(C(C)=O)c1: [CH2-]C(=O)OCC=Cc1cccc(C(C)=O)c1; 2.197
- [CH2]C(=O)c1cccc(C=CCOC(C)=O)c1: [CH2-]C(=O)c1cccc(C=CCOC(C)=O)c1; 2.224
- [CH2]C(=O)OCC=Cc1cccc(C(C)C)c1: [CH2-]C(=O)OCC=Cc1cccc(C(C)C)c1; 2.002
- [CH2]C(=O)OCC=Cc1cccc(C(F)(F)F)c1: [CH2-]C(=O)OCC=Cc1cccc(C(F)(F)F)c1; 2.044